Calculated electron affinities of radicals (gas phase, 298.15 K, machine-learned potential, ±0.02 eV)

| radical | anion | electron affinity (eV) |
| --- | --- | --- |
| CC#CC(=O)[C]1CO1 | CC#CC(=O)[C-]1CO1 | 1.699 |
| [S]C1CCCCN1 | [S-]C1CCCCN1 | 2.188 |
| [CH2]C(=O)NC1OC1CN | [CH2-]C(=O)NC1OC1CN | 2.028 |
| CC(=O)[N]C1OC1CN | CC(=O)[N-]C1OC1CN | 3.111 |
| CN(C)c1cocc1[O] | CN(C)c1cocc1[O-] | 1.800 |